Conformers of C=CCC[SiH2]CCl, calculated (gas phase, atoms numbered as in the SMILES, hydrogens last, ±0.4 kJ/mol):

conformer: shape | ΔE (kJ/mol)
1: C1-C2-C3-C4 123°; C2-C3-C4-Si5 -59°; C3-C4-Si5-C6 -45°; C4-Si5-C6-Cl7 -54° | 0.00
2: C1-C2-C3-C4 -125°; C2-C3-C4-Si5 65°; C3-C4-Si5-C6 -71°; C4-Si5-C6-Cl7 -52° | 0.41
3: C1-C2-C3-C4 118°; C2-C3-C4-Si5 -179°; C3-C4-Si5-C6 -53°; C4-Si5-C6-Cl7 -55° | 0.88
4: C1-C2-C3-C4 -119°; C2-C3-C4-Si5 -178°; C3-C4-Si5-C6 -52°; C4-Si5-C6-Cl7 -55° | 1.10
5: C1-C2-C3-C4 118°; C2-C3-C4-Si5 -180°; C3-C4-Si5-C6 178°; C4-Si5-C6-Cl7 61° | 2.85